Calculated positions (Å) and forces (eV/Å, ±0.009), a distorted molecule. Atoms in the order of the SMILES, hydrogens last

FC(F)(F)[C@H]1CC[C@@H](c2ccncc2)CC1

Energy above the relaxed shape: 2.140 eV

atom x y z Fx Fy Fz
F1 2.641 2.119 2.464 1.580 0.680 3.833
C2 2.396 1.932 1.272 -3.393 -1.125 -6.747
F3 1.106 2.501 1.044 1.308 -0.518 0.354
F4 3.185 2.627 0.406 0.212 0.283 1.205
C5 2.426 0.459 0.750 2.869 -0.007 2.464
C6 1.596 -0.483 1.642 -0.409 0.581 -1.001
C7 0.137 -0.405 1.209 -2.586 1.051 1.973
C8 -0.155 -0.783 -0.253 1.749 4.011 0.559
C9 -1.557 -0.661 -0.651 -2.419 1.179 0.783
C10 -2.319 0.584 -0.459 2.593 -4.384 -1.163
C11 -3.596 0.473 -0.883 -3.201 2.719 1.020
N12 -4.265 -0.618 -1.244 -0.009 0.279 -0.705
C13 -3.540 -1.741 -1.391 -5.940 0.313 -1.497
C14 -2.287 -1.791 -1.114 6.505 0.288 1.443
C15 0.717 0.231 -1.081 -0.305 0.700 -0.901
C16 2.191 0.247 -0.739 -0.722 -3.407 1.732
H17 3.540 0.215 1.000 -1.602 0.330 -0.615
H18 2.003 -1.488 1.636 -0.086 -0.382 -0.798
H19 1.673 -0.288 2.693 0.034 0.838 0.544
H20 -0.445 -1.080 1.853 0.121 -0.118 -0.098
H21 -0.378 0.655 1.534 1.572 -2.318 -1.177
H22 0.266 -1.715 -0.408 0.507 -2.191 -0.499
H23 -1.898 1.458 -0.061 0.455 1.007 0.280
H24 -4.206 1.452 -0.746 0.625 -1.875 -0.505
H25 -4.109 -2.583 -1.821 0.442 0.329 0.540
H26 -1.722 -2.707 -1.201 0.009 -0.170 -0.149
H27 0.389 1.305 -0.983 -0.310 -1.233 -0.066
H28 0.669 -0.056 -2.139 -0.304 0.266 0.075
H29 2.599 -0.802 -0.960 -0.368 1.292 0.304
H30 2.727 0.895 -1.332 1.073 1.582 -1.193